## Reaction enthalpies from bond strengths, calculated (isolated molecules, 298.15 K, bond dissociation enthalpies in kcal/mol, ±0.6 kcal/mol)

CC(C)(C)CC=Cc1cccc(C(=O)O)c1 + hydrogen bromide (Br) -> CC(C)(C)CBr + C=Cc1cccc(C(=O)O)c1
Broken: C-C in CC(C)(C)CC=Cc1cccc(C(=O)O)c1 101.8, Br-H in hydrogen bromide (Br) 87.2
Formed: C-Br in CC(C)(C)CBr 72.3, C-H in C=Cc1cccc(C(=O)O)c1 110.9
ΔH = 189.0 - 183.2 = 5.8 kcal/mol